Computed electron affinities of radicals (gas phase, 298.15 K, ±0.02 eV)

radical                             anion                                electron affinity (eV)
[CH2]C(=O)NCOC(=O)CCO               [CH2-]C(=O)NCOC(=O)CCO               2.241
CC(=O)[N]COC(=O)CCO                 CC(=O)[N-]COC(=O)CCO                 3.492
CC(=O)NCOC(=O)[CH]CO                CC(=O)NCOC(=O)[CH-]CO                2.404
CC(=O)NCOC(=O)CC[O]                 CC(=O)NCOC(=O)CC[O-]                 2.540
[CH2]C(=O)CC(=O)Nc1cccc(NC(C)=O)c1  [CH2-]C(=O)CC(=O)Nc1cccc(NC(C)=O)c1  2.869
CC(=O)[CH]C(=O)Nc1cccc(NC(C)=O)c1   CC(=O)[CH-]C(=O)Nc1cccc(NC(C)=O)c1   3.218
CC(=O)CC(=O)[N]c1cccc(NC(C)=O)c1    CC(=O)CC(=O)[N-]c1cccc(NC(C)=O)c1    3.199
CC(=O)CC(=O)Nc1cccc([N]C(C)=O)c1    CC(=O)CC(=O)Nc1cccc([N-]C(C)=O)c1    2.864
[CH2]C(=O)Nc1cccc(NC(=O)CC(C)=O)c1  [CH2-]C(=O)Nc1cccc(NC(=O)CC(C)=O)c1  1.946
CC(C)[C](N)C(=O)NCC(N)=O            CC(C)[C-](N)C(=O)NCC(N)=O            1.503
CC(C)C(N)C(=O)[N]CC(N)=O            CC(C)C(N)C(=O)[N-]CC(N)=O            3.489
CC(C)C(N)C(=O)N[CH]C(N)=O           CC(C)C(N)C(=O)N[CH-]C(N)=O           1.693
CC(C)C(N)C(=O)NCC([NH])=O           CC(C)C(N)C(=O)NCC([NH-])=O           3.502
CC(C)C[N]C(=O)CCc1ccccc1            CC(C)C[N-]C(=O)CCc1ccccc1            2.833
CC(C)CNC(=O)[CH]Cc1ccccc1           CC(C)CNC(=O)[CH-]Cc1ccccc1           1.689
CCCC([NH])c1ccc(Cl)cc1              CCCC([NH-])c1ccc(Cl)cc1              1.370
COC1[CH]C(=O)N(N(C)C)CC1            COC1[CH-]C(=O)N(N(C)C)CC1            1.849